**Geometry (computed, isolated molecules, Å, at the energy minimum)**

**CC(=O)O[C@@H]1CCC=C[C@@H]1[N+](=O)[O-], C8H11NO4**

Rotational constants (GHz): 1.282, 0.663, 0.547

24
CC(=O)O[C@@H]1CCC=C[C@@H]1[N+](=O)[O-]
N -1.7236 -0.0024 0.8870
C 1.4263 -0.6316 1.8043
H -1.7590 -0.3125 -3.4464
H 2.3200 -0.8640 3.7124
O -2.3244 0.9927 0.5188
C -0.8874 -0.7529 -0.1315
C 0.3653 1.1996 -1.1284
C 1.7613 -0.1130 3.1659
H -0.3816 1.7085 -3.0860
H 2.3264 0.8124 3.0906
H 1.1509 -0.7633 -0.6983
H 1.3386 1.6871 -1.1534
H 0.8284 0.1038 3.6846
O 0.9430 0.3619 1.0187
O -1.7058 -0.4326 2.0306
H -0.7377 -1.7251 0.3288
C -1.2233 -0.1591 -2.5180
H 0.7458 0.3770 -3.0924
C -0.0858 0.8164 -2.5335
C 0.4599 -0.0380 -0.2659
H -0.3473 1.8917 -0.6807
C -1.5981 -0.8510 -1.4418
O 1.5405 -1.7685 1.4287
H -2.4326 -1.5369 -1.4941

**CC(=O)O[C@@H]1CCC=C[C@H]1c1ccco1, C12H14O3**

Rotational constants (GHz): 1.060, 0.402, 0.336

29
CC(=O)O[C@@H]1CCC=C[C@H]1c1ccco1
C 0.7497 0.5831 0.3921
C 1.1259 -0.4621 3.9392
H -1.5555 -0.7417 0.9203
O 1.9874 -0.8452 1.9163
H -0.3477 1.0657 3.1641
H -1.7857 2.9362 0.0591
O -0.1659 -2.2428 -2.4395
H 2.7755 -1.9043 3.5099
C -1.4434 -0.5280 -0.1448
H 1.3929 -0.1990 -4.1731
O 0.2710 -0.1230 -1.8196
C 0.3836 -0.6001 -4.1107
H 0.5007 -1.4626 -0.2690
H -2.2282 0.9056 -1.5587
H 0.9544 -0.5179 4.9991
C 0.0444 -0.4895 -0.4400
H 0.2571 -1.4091 -4.8206
H -1.9047 -1.3448 -0.6965
C 2.0418 -1.1690 3.2371
C 0.1272 -1.1096 -2.7231
H -3.1064 0.8382 -0.0522
C -2.1020 0.8060 -0.4769
H -0.3070 0.2098 -4.3360
H 1.7203 0.7651 -0.0781
C 1.0068 0.0937 1.7775
H 0.4919 2.7438 0.7891
C 0.4473 0.3642 2.9842
C -1.3009 1.9678 0.0295
C -0.0301 1.8694 0.4214

**CC(C)(C)[C@@H]1C=CCC[C@@H]1C(=O)O, C11H18O2**

Rotational constants (GHz): 0.904, 0.838, 0.560

31
CC(C)(C)[C@@H]1C=CCC[C@@H]1C(=O)O
H -2.4197 0.6409 0.6681
H -1.4197 -2.1609 1.4348
C -1.0432 -0.8245 -0.2085
H 1.1751 0.2342 1.8005
C -1.2234 -1.9942 -1.1839
H 3.4440 1.2403 0.0509
O -1.2235 2.8614 -0.3027
H 1.0317 1.9920 -0.6734
H -2.6595 0.3596 -1.0634
H -0.7190 -0.6262 1.9359
O -0.8425 2.2432 1.8142
H 3.3186 -1.0762 -1.1252
C 2.5029 -0.5045 -0.6985
C 0.5446 1.3344 0.0544
H -1.9134 3.3552 0.1582
H -0.3579 -2.6540 -1.1923
H 0.2963 -1.8571 1.1597
C -0.5616 2.1624 0.6458
H -3.1695 -0.8431 0.1236
C 0.0577 0.1235 -0.7873
H 1.1595 -1.3145 -2.0617
C 1.2849 -0.6352 -1.2289
C -2.3961 -0.1122 -0.1159
H 3.4589 -0.1025 1.1645
C -0.6912 -1.3947 1.1643
H -1.3958 -1.6377 -2.2018
H -0.3930 0.5442 -1.6933
H 1.8267 1.8485 1.7010
C 2.8337 0.4168 0.4358
H -2.0890 -2.5853 -0.8849
C 1.5835 0.9660 1.1100

**CC(C)(C)[C@@H]1C=CCC[C@@H]1C1CC1, C13H22**

Rotational constants (GHz): 1.026, 0.734, 0.529

35
CC(C)(C)[C@@H]1C=CCC[C@@H]1C1CC1
H -0.4893 -0.8798 -2.0271
C 0.4326 -0.5186 0.7002
H -0.1430 2.7454 1.6025
C 0.2418 0.9846 0.3984
C -0.3857 1.7559 -2.0440
H -0.9677 -2.1214 1.3750
C -1.6713 -0.2887 2.0582
C -0.7865 1.2912 -0.6726
H -0.9677 1.4214 -2.8903
H 0.6032 -3.2998 0.6674
H 1.8051 0.0947 -1.7135
C 1.4003 -2.7583 0.1594
H 1.7918 -3.4096 -0.6233
C -0.1854 -1.7632 -1.4709
H 0.6682 1.8858 -2.2432
C -0.1530 1.6610 1.7184
C -1.5289 1.1981 2.1841
C 0.9100 -1.4417 -0.4532
H 1.2011 1.4014 0.0788
H 1.2567 -0.5551 1.4261
H 0.1858 -2.4999 -2.1855
H 2.8846 -0.5370 -0.4638
H -2.3102 1.6902 1.5964
H -1.0678 -2.1836 -0.9878
H 0.5894 1.4090 2.4795
H -1.6767 0.6762 -0.6360
H 2.5186 -1.5049 -1.8931
H -1.6984 1.4986 3.2200
C -1.0189 2.7203 -1.0799
H 2.1994 -2.5781 0.8803
H -2.5318 -0.7543 2.5244
C 2.0970 -0.8028 -1.1722
C -0.7948 -1.0530 1.4012
H -2.0317 3.0425 -1.2685
H -0.3770 3.4736 -0.6452

**CC(C)(C)[C@@H]1C=CCC[C@H]1CC(=O)O, C12H20O2**

Rotational constants (GHz): 0.828, 0.582, 0.426

34
CC(C)(C)[C@@H]1C=CCC[C@H]1CC(=O)O
C -0.3361 1.0133 -0.2509
C 0.6628 -0.4080 2.3291
C 0.4257 -2.5823 1.1591
O -2.6103 0.7364 -3.1643
H 1.7166 -0.2834 2.0765
H 2.8729 2.2863 -0.5841
H 0.2327 0.5742 2.5250
H 1.5103 -2.6206 1.0645
H 1.7514 2.2078 -1.9149
C 2.2874 0.3079 -1.1227
O -3.0225 0.3136 -1.0065
C 0.8313 1.9637 0.0333
H -1.7020 -1.6877 2.5512
H -0.6096 -1.0323 -0.8151
H 0.1532 -3.1128 2.0723
H -1.0200 2.3964 -1.7783
H 0.6028 -0.9824 3.2549
H -3.5064 0.3813 -3.2157
C -2.2768 0.7280 -1.8554
C 0.0807 -0.4709 -0.1717
C -0.0917 -1.1428 1.2234
H -1.1231 1.2027 0.4787
C 1.9842 1.7633 -0.9416
H -2.1353 -1.7716 0.8388
C 1.4514 -0.6705 -0.7640
H 3.2312 0.0457 -1.5862
H 1.1976 1.7962 1.0443
H -0.2544 0.9643 -2.4268
H -2.0306 -0.2139 1.6412
C -0.9127 1.3175 -1.6313
H -0.0128 -3.1200 0.3158
H 0.4752 2.9953 -0.0095
H 1.7541 -1.6930 -0.9516
C -1.5771 -1.2016 1.5822

**CC(C)(C)[C@@H]1C=CCC[C@H]1c1ccccc1, C16H22**

Rotational constants (GHz): 0.886, 0.370, 0.329

38
CC(C)(C)[C@@H]1C=CCC[C@H]1c1ccccc1
C -0.5322 -0.8920 3.6179
H -2.4909 2.0829 -1.4734
C 1.4144 2.1219 0.5044
C 0.2586 -2.4862 1.4986
H -1.3530 -1.4926 -1.9403
H -2.2087 -0.5584 -3.1599
C -0.2772 -0.3219 2.3742
H -0.1308 0.6491 -3.9368
H 2.2859 0.6815 1.8089
H -0.5961 -2.7037 4.7709
H 0.9593 1.3817 -2.7559
H 0.7810 -0.3769 -2.8355
C 0.4594 -0.5333 -0.0630
C 0.0032 -3.0603 2.7381
H -0.3866 0.7468 2.2460
H 1.7432 3.1099 0.8045
C -1.7165 1.9211 -2.2261
C 0.1229 -1.1114 1.2949
C -0.9116 0.6541 -1.9266
C 2.3350 0.9686 0.7536
H -1.3472 0.5975 0.1399
C -1.8458 -0.5400 -2.1313
C 0.2478 0.5707 -2.9164
H -2.2069 1.8245 -3.1957
H -2.7110 -0.4704 -1.4697
H 3.3677 1.2670 0.5658
H 0.1092 -4.1284 2.8682
H -0.3988 2.8723 -0.1819
H 0.5631 -3.1143 0.6700
C -0.3933 -2.2620 3.8055
H 2.5287 -1.0966 0.1511
H 2.2255 0.0336 -1.1628
H -0.8399 -0.2621 4.4413
C 1.9618 -0.2084 -0.1327
H 0.2787 -1.3315 -0.7842
C 0.2072 1.9846 -0.0512
H -1.0828 2.8059 -2.2630
C -0.4233 0.6765 -0.4475